Electron affinities of radicals (computed, isolated molecules, 298.15 K, ±1.9 kJ/mol)

radical: anion, electron affinity (kJ/mol)
- N#Cc1ccc([O])o1: N#Cc1ccc([O-])o1, 261
- [NH]C1COC(Br)C1: [NH-]C1COC(Br)C1, 140
- [CH2]C(=O)OC1C=CC=C1: [CH2-]C(=O)OC1C=CC=C1, 184
- FC(F)(F)COC[S]: FC(F)(F)COC[S-], 253